Distorted molecules, calculated positions (bohr), relaxed positions (bohr), forces (hartree/bohr, ±0.00018) and work on the way back, half of force times distance (hartree). Atoms in the order of the SMILES, hydrogens last

**CC(=O)[C@@H]1C=CCC[C@H]1C(C)(C)C**

Positions:
C1 -0.095 -5.936 2.351
C2 -0.450 -3.123 2.619
O3 -1.891 -2.234 4.157
C4 1.191 -1.461 0.905
C5 3.664 -1.218 2.315
C6 4.685 0.977 3.011
C7 3.574 3.463 2.240
C8 1.943 3.125 -0.104
C9 -0.066 1.086 0.293
C10 -1.972 0.930 -1.933
C11 -0.635 0.641 -4.479
C12 -3.789 -1.294 -1.596
C13 -3.573 3.339 -1.991
H14 1.666 -6.366 2.307
H15 -1.028 -6.915 3.893
H16 -0.909 -6.543 0.559
H17 1.547 -2.538 -0.829
H18 4.583 -2.966 2.863
H19 6.403 0.970 4.123
H20 5.085 4.815 1.873
H21 2.450 4.250 3.789
H22 1.054 4.914 -0.595
H23 3.174 2.599 -1.678
H24 -1.154 1.602 1.977
H25 -2.032 0.403 -5.976
H26 0.603 -1.008 -4.516
H27 0.498 2.299 -4.939
H28 -4.771 -1.196 0.211
H29 -5.195 -1.271 -3.102
H30 -2.815 -3.108 -1.706
H31 -4.554 3.603 -0.196
H32 -2.441 5.016 -2.362
H33 -4.993 3.206 -3.478

Relaxed positions:
C1 -0.095 -5.936 2.351
C2 -0.450 -3.123 2.619
O3 -1.891 -2.234 4.157
C4 1.191 -1.461 0.905
C5 3.664 -1.218 2.315
C6 4.685 0.977 3.011
C7 3.574 3.463 2.240
C8 1.943 3.125 -0.104
C9 -0.066 1.086 0.293
C10 -1.972 0.930 -1.933
C11 -0.635 0.641 -4.479
C12 -3.789 -1.294 -1.596
C13 -3.573 3.339 -1.991
H14 1.906 -6.424 2.303
H15 -1.028 -6.915 3.893
H16 -0.909 -6.543 0.559
H17 1.547 -2.538 -0.829
H18 4.583 -2.966 2.863
H19 6.403 0.970 4.123
H20 5.085 4.815 1.873
H21 2.450 4.250 3.789
H22 1.054 4.914 -0.595
H23 3.174 2.599 -1.678
H24 -1.154 1.602 1.977
H25 -2.032 0.403 -5.976
H26 0.603 -1.008 -4.516
H27 0.498 2.299 -4.939
H28 -4.771 -1.196 0.211
H29 -5.195 -1.271 -3.102
H30 -2.815 -3.108 -1.706
H31 -4.554 3.603 -0.196
H32 -2.441 5.016 -2.362
H33 -4.993 3.206 -3.478

Forces:
C1 -0.1139 0.0275 0.0028
C2 -0.0030 0.0007 0.0011
O3 0.0007 0.0001 -0.0007
C4 -0.0002 -0.0005 -0.0005
C5 0.0004 0.0004 0.0003
C6 -0.0003 -0.0003 -0.0002
C7 -0.0006 -0.0003 0.0005
C8 0.0003 0.0001 0.0000
C9 0.0001 0.0000 0.0004
C10 -0.0001 -0.0001 -0.0002
C11 0.0002 0.0005 -0.0003
C12 0.0004 0.0000 0.0002
C13 -0.0001 -0.0001 0.0007
H14 0.1202 -0.0289 -0.0027
H15 -0.0018 0.0005 -0.0003
H16 -0.0023 0.0005 -0.0001
H17 0.0000 0.0003 0.0002
H18 -0.0001 -0.0001 0.0000
H19 0.0001 0.0000 0.0001
H20 0.0003 0.0002 -0.0002
H21 0.0002 -0.0003 -0.0003
H22 0.0000 0.0001 -0.0001
H23 -0.0001 0.0000 0.0001
H24 0.0001 -0.0001 -0.0001
H25 0.0001 0.0000 0.0001
H26 0.0000 -0.0001 0.0000
H27 -0.0003 -0.0004 0.0001
H28 -0.0001 0.0000 0.0002
H29 -0.0002 0.0000 -0.0002
H30 0.0000 -0.0001 -0.0001
H31 0.0001 0.0000 -0.0003
H32 0.0001 0.0002 -0.0001
H33 -0.0002 0.0000 -0.0003

Work:
C1 0.0000
C2 0.0000
O3 0.0000
C4 0.0000
C5 0.0000
C6 0.0000
C7 0.0000
C8 0.0000
C9 0.0000
C10 0.0000
C11 0.0000
C12 0.0000
C13 0.0000
H14 0.0153
H15 0.0000
H16 0.0000
H17 0.0000
H18 0.0000
H19 0.0000
H20 0.0000
H21 0.0000
H22 0.0000
H23 0.0000
H24 0.0000
H25 0.0000
H26 0.0000
H27 0.0000
H28 0.0000
H29 0.0000
H30 0.0000
H31 0.0000
H32 0.0000
H33 0.0000

Sum of the work: 0.0153 hartree. Energy above the relaxed shape: 0.0134 hartree

**N=C(F)CCCl**

Positions:
N1 -3.001 -1.733 -0.921
C2 -0.618 -2.437 -0.679
F3 -0.220 -4.483 -0.597
C4 1.455 -0.559 0.243
C5 0.802 2.107 -0.006
Cl6 -1.520 2.942 2.667
H7 -3.595 -0.005 -0.488
H8 2.110 -1.136 1.984
H9 2.743 -1.103 -1.009
H10 -0.409 2.748 -1.787
H11 2.522 3.261 0.450

Relaxed positions:
N1 -3.180 -1.822 -0.894
C2 -0.905 -2.259 -0.445
F3 -0.122 -4.671 -0.558
C4 1.288 -0.587 0.204
C5 0.736 2.213 0.127
Cl6 -1.349 3.162 2.609
H7 -3.569 0.044 -0.688
H8 1.997 -1.136 2.061
H9 2.790 -1.000 -1.150
H10 -0.147 2.766 -1.642
H11 2.461 3.291 0.377

Forces:
N1 0.0362 -0.0457 -0.0113
C2 -0.1602 0.3987 0.0380
F3 0.0941 -0.3556 -0.0029
C4 -0.0732 -0.0267 -0.0221
C5 -0.0323 0.0499 0.0054
Cl6 0.0215 -0.0034 -0.0196
H7 0.0143 0.0181 -0.0026
H8 0.0106 -0.0070 0.0433
H9 0.0748 -0.0070 -0.0544
H10 0.0374 -0.0177 0.0375
H11 -0.0232 -0.0036 -0.0114

Work:
N1 -0.0014
C2 0.0629
F3 0.0380
C4 0.0069
C5 0.0041
Cl6 0.0020
H7 0.0009
H8 0.0011
H9 0.0052
H10 0.0075
H11 0.0011

Sum of the work: 0.1283 hartree. Energy above the relaxed shape: 0.1122 hartree

**COc1ccc(-c2cc(CF)n[nH]2)cc1**

Positions:
C1 -3.873 -0.318 8.606
O2 -4.606 -1.278 6.220
C3 -3.077 -0.744 4.232
C4 -0.886 0.701 4.381
C5 0.547 1.107 2.208
C6 -0.177 0.117 -0.118
C7 1.326 0.536 -2.394
C8 1.692 -0.918 -4.529
C9 3.375 0.486 -6.044
C10 4.457 -0.182 -8.544
F11 6.035 -2.275 -8.329
N12 4.005 2.660 -4.953
N13 2.746 2.643 -2.751
C14 -2.393 -1.326 -0.230
C15 -3.820 -1.760 1.909
H16 -5.290 -0.976 9.934
H17 -2.022 -1.036 9.160
H18 -3.844 1.579 8.601
H19 -0.260 1.491 6.152
H20 2.287 2.172 2.370
H21 0.925 -2.763 -4.900
H22 5.569 1.391 -9.258
H23 2.989 -0.682 -9.898
H24 2.828 4.170 -1.629
H25 -3.000 -2.094 -2.023
H26 -5.532 -2.872 1.833

Relaxed positions:
C1 -3.873 -0.318 8.606
O2 -4.606 -1.278 6.220
C3 -3.077 -0.744 4.232
C4 -0.886 0.701 4.381
C5 0.547 1.107 2.208
C6 -0.177 0.117 -0.118
C7 1.326 0.536 -2.394
C8 1.692 -0.918 -4.529
C9 3.375 0.486 -6.044
C10 4.457 -0.182 -8.544
F11 6.035 -2.275 -8.329
N12 4.005 2.660 -4.953
N13 2.746 2.643 -2.751
C14 -2.393 -1.326 -0.230
C15 -3.820 -1.760 1.909
H16 -5.290 -0.976 9.934
H17 -2.022 -1.036 9.160
H18 -3.841 1.743 8.601
H19 -0.260 1.491 6.152
H20 2.287 2.172 2.370
H21 0.925 -2.763 -4.900
H22 5.569 1.391 -9.258
H23 2.989 -0.682 -9.898
H24 2.828 4.170 -1.629
H25 -3.000 -2.094 -2.023
H26 -5.532 -2.872 1.833

Forces:
C1 -0.0009 -0.0667 0.0021
O2 -0.0002 -0.0014 -0.0022
C3 -0.0004 -0.0002 0.0004
C4 -0.0001 0.0000 -0.0003
C5 0.0002 0.0003 0.0003
C6 -0.0001 0.0000 0.0004
C7 0.0003 0.0001 -0.0007
C8 0.0001 0.0002 0.0000
C9 -0.0003 -0.0003 0.0002
C10 -0.0002 0.0000 -0.0002
F11 0.0003 -0.0002 0.0000
N12 0.0001 0.0002 -0.0001
N13 -0.0002 0.0001 0.0007
C14 0.0002 0.0000 0.0000
C15 -0.0005 -0.0002 0.0002
H16 0.0006 -0.0012 0.0000
H17 -0.0003 -0.0015 0.0003
H18 0.0012 0.0709 -0.0008
H19 0.0001 0.0001 0.0001
H20 -0.0002 -0.0002 0.0000
H21 0.0000 -0.0001 0.0000
H22 0.0000 0.0001 0.0000
H23 0.0001 0.0001 0.0002
H24 0.0000 -0.0003 -0.0003
H25 -0.0001 0.0000 -0.0002
H26 0.0003 0.0002 0.0000

Work:
C1 0.0000
O2 0.0000
C3 0.0000
C4 0.0000
C5 0.0000
C6 0.0000
C7 0.0000
C8 0.0000
C9 0.0000
C10 0.0000
F11 0.0000
N12 0.0000
N13 0.0000
C14 0.0000
C15 0.0000
H16 0.0000
H17 0.0000
H18 0.0058
H19 0.0000
H20 0.0000
H21 0.0000
H22 0.0000
H23 0.0000
H24 0.0000
H25 0.0000
H26 0.0000

Sum of the work: 0.0058 hartree. Energy above the relaxed shape: 0.0053 hartree

**O=C(/C=C\[C@@H]1CO1)OCBr**

Positions:
O1 -0.389 5.184 -2.027
C2 -0.105 2.831 -1.680
C3 -2.065 1.024 -2.321
C4 -2.486 -1.460 -1.525
C5 -1.227 -2.675 0.833
C6 -0.731 -5.220 0.903
O7 -2.648 -4.225 2.004
O8 1.872 1.946 0.309
C9 3.129 3.730 0.983
Br10 2.168 5.236 4.353
H11 -3.195 1.863 -3.877
H12 -3.928 -2.466 -1.992
H13 -0.120 -1.374 2.179
H14 0.768 -5.978 1.685
H15 -0.966 -6.203 -0.941
H16 3.482 5.226 -0.369
H17 4.897 2.852 1.525

Relaxed positions:
O1 -0.230 5.107 -2.027
C2 -0.133 2.918 -1.432
C3 -1.954 0.998 -2.290
C4 -2.368 -1.305 -1.321
C5 -1.149 -2.553 0.846
C6 -0.528 -5.252 0.652
O7 -2.697 -4.450 2.016
O8 1.726 1.962 0.082
C9 3.396 3.750 1.086
Br10 2.071 5.183 4.196
H11 -3.098 1.647 -3.850
H12 -3.833 -2.444 -2.189
H13 -0.086 -1.410 2.155
H14 1.001 -5.992 1.793
H15 -0.917 -6.241 -1.097
H16 3.687 5.316 -0.198
H17 5.116 2.766 1.579

Forces:
O1 0.0271 -0.0991 0.0036
C2 -0.0161 0.0774 0.0551
C3 -0.0099 -0.0453 -0.0257
C4 0.1199 0.1045 0.0658
C5 0.0700 0.1812 -0.0453
C6 0.0366 -0.0765 -0.1320
O7 -0.1597 -0.0502 0.1098
O8 -0.1618 -0.1121 -0.1170
C9 0.1409 0.1070 0.0668
Br10 -0.0060 0.0042 -0.0056
H11 0.0038 -0.0121 0.0142
H12 -0.0934 -0.0571 -0.0430
H13 -0.0155 -0.0162 -0.0309
H14 0.0692 -0.0313 0.0613
H15 -0.0122 0.0015 0.0110
H16 -0.0074 0.0096 0.0046
H17 0.0146 0.0145 0.0072

Work:
O1 0.0060
C2 0.0104
C3 -0.0004
C4 0.0219
C5 0.0135
C6 0.0215
O7 0.0102
O8 0.0242
C9 0.0233
Br10 0.0006
H11 0.0017
H12 -0.0008
H13 0.0004
H14 0.0116
H15 -0.0012
H16 0.0001
H17 0.0012

Sum of the work: 0.1442 hartree. Energy above the relaxed shape: 0.1402 hartree

**CCCNC(=O)CCC**

Positions:
C1 -4.918 1.401 1.225
C2 -4.466 -1.144 -0.205
C3 -3.021 -0.969 -2.610
N4 -0.504 0.024 -2.392
C5 1.502 -1.236 -1.644
O6 1.221 -3.347 -1.227
C7 4.200 0.148 -1.206
C8 5.098 -0.433 1.381
C9 3.353 0.867 3.338
H10 -5.882 1.333 3.044
H11 -3.082 2.523 1.410
H12 -5.743 2.631 0.029
H13 -3.170 -2.460 0.878
H14 -6.060 -2.215 -0.365
H15 -4.123 0.000 -3.937
H16 -2.806 -2.701 -3.556
H17 -0.357 2.122 -2.942
H18 5.089 -0.491 -2.997
H19 3.929 2.128 -1.884
H20 5.077 -2.253 1.632
H21 6.870 0.557 1.242
H22 3.039 3.232 2.792
H23 1.274 -0.030 3.023
H24 4.315 0.629 5.118

Relaxed positions:
C1 -4.837 1.376 1.074
C2 -4.405 -1.182 -0.163
C3 -3.060 -0.986 -2.701
N4 -0.555 0.108 -2.500
C5 1.444 -1.270 -1.678
O6 1.265 -3.514 -1.173
C7 3.919 0.145 -1.414
C8 5.001 -0.196 1.236
C9 3.303 0.947 3.256
H10 -5.812 1.179 2.875
H11 -3.048 2.330 1.441
H12 -5.976 2.601 -0.130
H13 -3.285 -2.399 1.068
H14 -6.211 -2.132 -0.465
H15 -4.149 0.184 -4.001
H16 -2.854 -2.857 -3.530
H17 -0.321 1.969 -2.764
H18 5.214 -0.633 -2.816
H19 3.669 2.150 -1.836
H20 5.239 -2.213 1.580
H21 6.870 0.669 1.314
H22 3.009 2.961 2.923
H23 1.459 0.028 3.273
H24 4.125 0.733 5.130

Forces:
C1 0.0648 -0.0257 0.0131
C2 0.0684 0.0056 0.0569
C3 0.0028 -0.0006 -0.0045
N4 -0.0259 0.1522 -0.0433
C5 0.0475 0.1017 -0.0028
O6 0.0042 -0.1445 0.0349
C7 -0.0769 -0.0034 -0.0799
C8 -0.0100 0.1322 -0.0255
C9 -0.0404 0.0373 -0.0509
H10 0.0022 -0.0051 -0.0049
H11 -0.0147 -0.0250 0.0099
H12 -0.0482 0.0387 -0.0405
H13 -0.0156 0.0172 0.0038
H14 -0.0502 -0.0225 -0.0118
H15 -0.0076 0.0317 -0.0226
H16 -0.0010 -0.0350 -0.0005
H17 0.0010 -0.0781 0.0248
H18 0.0170 -0.0132 0.0220
H19 0.0026 -0.0028 0.0272
H20 0.0117 -0.1024 0.0170
H21 0.0198 -0.0104 0.0226
H22 0.0135 -0.0709 0.0193
H23 0.0499 0.0203 0.0221
H24 -0.0148 0.0029 0.0134

Work:
C1 0.0020
C2 0.0032
C3 0.0002
N4 0.0094
C5 -0.0031
O6 0.0131
C7 0.0191
C8 0.0180
C9 0.0046
H10 0.0009
H11 0.0023
H12 0.0083
H13 0.0018
H14 0.0034
H15 0.0037
H16 0.0027
H17 0.0082
H18 0.0040
H19 0.0003
H20 -0.0015
H21 0.0002
H22 0.0107
H23 0.0080
H24 0.0016

Sum of the work: 0.1210 hartree. Energy above the relaxed shape: 0.1247 hartree